**Six-legged bug cut from magnesium oxide, Mg25O25, heated, 1.5 ps at each temperature, calculated**

temperature (K),bonds left from before heating,pieces,outcome
300,96%,1,bends but holds
700,89%,1,bends but holds
1100,89%,1,bends but holds
1600,84%,1,rearranges
2200,65%,1,loses its order

Relaxed (Å):
Mg (-12.72, 4.79, 4.07); O (-11.03, 4.62, 3.51); Mg (-9.35, 4.46, 2.91); Mg (-4.24, -1.30, -1.19); O (-5.12, -2.66, -0.27); O (-4.53, 3.68, 0.68); O (-7.68, 4.27, 2.28); Mg (-6.09, 4.03, 1.53); O (-2.69, -1.78, -2.08); Mg (-4.61, -2.18, 1.51); O (-4.29, 0.33, 0.08); Mg (-3.37, 2.11, 0.56); Mg (-4.13, -4.26, 0.18); O (-4.29, -3.96, 2.10); Mg (-2.40, -3.64, 2.16); Mg (-1.73, -2.37, -0.44); O (-2.73, -1.77, 1.34); Mg (-1.15, -0.83, -2.58); O (-0.96, -0.30, -0.58); Mg (-1.51, -0.34, 1.38); Mg (-0.99, 1.58, -0.49); O (-1.74, 1.57, 1.49); O (-2.23, 2.99, -0.85); Mg (-3.19, 4.64, -0.33); O (-2.21, -4.29, 0.09); Mg (-0.39, -4.41, 0.62); O (-0.55, -3.97, 2.47); O (0.28, -2.70, 0.11); Mg (0.57, -2.43, 2.16); O (0.66, -0.94, -2.79); Mg (0.97, -1.13, -0.94); O (0.18, -0.40, 2.27); O (0.50, 2.69, 0.14); Mg (0.16, 1.64, 2.05); Mg (-0.67, 4.18, -0.24); O (-1.71, 5.69, -0.03); O (2.46, -2.10, 2.57); O (2.41, -0.06, -0.04); Mg (2.06, -0.30, 1.91); Mg (2.22, 1.92, 0.17); O (2.16, 1.68, 2.23); Mg (4.22, -1.77, 2.63); Mg (4.32, 0.11, -0.02); O (4.65, -0.10, 1.97); Mg (4.04, 1.71, 2.15); Mg (5.60, 2.65, -0.91); O (4.21, 2.16, 0.26); O (8.80, 6.54, -2.94); Mg (7.68, 5.22, -2.24); O (6.64, 3.98, -1.52)